Enthalpies of homolysis (computed, gas phase, 298.15 K, from a machine-learned potential, ±0.02 eV)

**CSC1NC1[N+](=O)[O-]**

bond: radicals formed; enthalpy of homolysis (eV)
C-H: CSC1N[C]1[N+](=O)[O-] + [H]; 4.616
N-H: CSC1[N]C1[N+](=O)[O-] + [H]; 4.282
C-H: CS[C]1NC1[N+](=O)[O-] + [H]; 4.270
C-H: [CH2]SC1NC1[N+](=O)[O-] + [H]; 4.126
C-S: C[S] + O=[N+]([O-])C1[CH]N1; 3.383
C-S: [CH3] + O=[N+]([O-])C1NC1[S]; 3.223
C-N: CSC1[CH]N1 + O=[N+][O-]; 2.851

**CC(=C=O)c1ccco1**

C-H: CC(=C=O)c1[c]cco1 + [H]; 5.221
C-H: CC(=C=O)c1cc[c]o1 + [H]; 5.221
C-H: CC(=C=O)c1c[c]co1 + [H]; 5.196
C-C: C[C]=C=O + [c]1ccco1; 4.926
C-H: [CH2]C(=C=O)c1ccco1 + [H]; 3.988
C-C: [CH3] + O=C=[C]c1ccco1; 3.429

**Clc1ccnnc1**

C-H: Clc1[c]cnnc1 + [H]; 4.911
C-H: Clc1[c]nncc1 + [H]; 4.768
C-H: Clc1c[c]nnc1 + [H]; 4.733
C-Cl: [Cl] + [c]1ccnnc1; 4.091